Enthalpies of homolysis (computed, gas phase, 298.15 K, ±0.03 eV):

**CC(=O)NN1CCC(OC(C)=O)CC1=O**

bond: radicals formed, enthalpy of homolysis (eV)
C-C: [CH3] + CC(=O)OC1CCN(N[C]=O)C(=O)C1, 3.883
C-N: C[C]=O + CC(=O)OC1CCN([NH])C(=O)C1, 3.292
N-N: CC([NH])=O + CC(=O)OC1CC[N]C(=O)C1, 3.559
C-O: CC(=O)NN1CC[CH]CC1=O + CC([O])=O, 3.921
C-O: CC(=O)NN1CCC([O])CC1=O + C[C]=O, 4.404
C-C: CC(=O)NN1CCC(O[C]=O)CC1=O + [CH3], 4.102
C-H: [CH2]C(=O)NN1CCC(OC(C)=O)CC1=O + [H], 4.280
N-H: CC(=O)[N]N1CCC(OC(C)=O)CC1=O + [H], 4.173
C-H: CC(=O)NN1[CH]CC(OC(C)=O)CC1=O + [H], 4.066
C-H: CC(=O)NN1C[CH]C(OC(C)=O)CC1=O + [H], 4.363
C-H: CC(=O)NN1CC[C](OC(C)=O)CC1=O + [H], 4.333
C-H: [CH2]C(=O)OC1CCN(NC(C)=O)C(=O)C1 + [H], 4.278
C-H: CC(=O)NN1CCC(OC(C)=O)[CH]C1=O + [H], 4.158

**CC(=O)NN1CCC(S(C)(=O)=O)CC1=O**

C-C: [CH3] + CS(=O)(=O)C1CCN(N[C]=O)C(=O)C1, 3.933
C-N: C[C]=O + CS(=O)(=O)C1CCN([NH])C(=O)C1, 3.326
N-N: CC([NH])=O + CS(=O)(=O)C1CC[N]C(=O)C1, 3.594
C-S: CC(=O)NN1CC[CH]CC1=O + C[S](=O)=O, 3.102
C-S: CC(=O)NN1CCC([S](=O)=O)CC1=O + [CH3], 3.133
C-H: [CH2]C(=O)NN1CCC(S(C)(=O)=O)CC1=O + [H], 4.308
N-H: CC(=O)[N]N1CCC(S(C)(=O)=O)CC1=O + [H], 4.116
C-H: CC(=O)NN1[CH]CC(S(C)(=O)=O)CC1=O + [H], 4.056
C-H: CC(=O)NN1C[CH]C(S(C)(=O)=O)CC1=O + [H], 4.269
C-H: CC(=O)NN1CC[C](S(C)(=O)=O)CC1=O + [H], 4.225
C-H: [CH2]S(=O)(=O)C1CCN(NC(C)=O)C(=O)C1 + [H], 4.525
C-H: CC(=O)NN1CCC(S(C)(=O)=O)[CH]C1=O + [H], 4.057